# Bond dissociation enthalpy by substituent (computed, gas phase, 298.15 K, from a machine-learned potential, ±0.02 eV)

| substituent | molecule | product | bond dissociation enthalpy (eV) |
| --- | --- | --- | --- |
| dimethylamino | CN(C)c1nc(S(C)(=O)=O)c[nH]1 | CN(C)c1nc(S(C)(=O)=O)[c][nH]1 + [H] | 5.318 |
| formyl | CS(=O)(=O)c1c[nH]c(C=O)n1 | CS(=O)(=O)c1[c][nH]c(C=O)n1 + [H] | 5.330 |
| acetamido | CC(=O)Nc1nc(S(C)(=O)=O)c[nH]1 | CC(=O)Nc1nc(S(C)(=O)=O)[c][nH]1 + [H] | 5.343 |
| methylthio | CSc1nc(S(C)(=O)=O)c[nH]1 | CSc1nc(S(C)(=O)=O)[c][nH]1 + [H] | 5.326 |
| chloro | CS(=O)(=O)c1c[nH]c(Cl)n1 | CS(=O)(=O)c1[c][nH]c(Cl)n1 + [H] | 5.322 |